# Calculated acidities (gas phase, 298.15 K, ±0.5 kcal/mol)

## O=C(OCO)C(O)Br

| ion formed | atom | deprotonation enthalpy (kcal/mol) |
| --- | --- | --- |
| O=C(OCO)[C-](O)Br | C | 357.9 |

## C#CCCC(=O)OO

| ion formed | atom | deprotonation enthalpy (kcal/mol) |
| --- | --- | --- |
| C#CCCC(=O)O[O-] | O | 350.1 |
| C#CC[CH-]C(=O)OO | C | 355.0 |
| [C-]#CCCC(=O)OO | C | 363.4 |

## O=CCCO

| ion formed | atom | deprotonation enthalpy (kcal/mol) |
| --- | --- | --- |
| O=C[CH-]CO | C | 356.3 |
| O=CCC[O-] | O | 368.9 |

## CC(=O)c1nc(C#N)co1

| ion formed | atom | deprotonation enthalpy (kcal/mol) |
| --- | --- | --- |
| [CH2-]C(=O)c1nc(C#N)co1 | C | 347.9 |

## CC(N)=CCl

| ion formed | atom | deprotonation enthalpy (kcal/mol) |
| --- | --- | --- |
| CC([NH-])=CCl | N | 366.8 |

## CCC(=O)CCC=O

| ion formed | atom | deprotonation enthalpy (kcal/mol) |
| --- | --- | --- |
| CCC(=O)C[CH-]C=O | C | 354.4 |
| CCC(=O)[CH-]CC=O | C | 356.8 |
| C[CH-]C(=O)CCC=O | C | 361.3 |

## C=CCC(N)CC=O

| ion formed | atom | deprotonation enthalpy (kcal/mol) |
| --- | --- | --- |
| C=CCC(N)[CH-]C=O | C | 358.9 |
| C=CCC([NH-])CC=O | N | 382.1 |